# Isomers, calculated (gas phase, 298.15 K)

## C3ClN3S (±1.5 kJ/mol)

isomer	relative enthalpy (kJ/mol)
N#Cc1nsnc1Cl	0
ClC#Cc1nnsn1	216

## C8H14O5S (±1 kJ/mol)

isomer	relative enthalpy (kJ/mol)
COC(=O)C[C@@H](C)OC(=O)C[S@@](C)=O	7
COC(=O)C[C@@H](C)OC(=O)C[S@](C)=O	0

## C12H20FNOS (±1.1 kJ/mol)

isomer	relative enthalpy (kJ/mol)
CN[C@@]1(C(C)=O)CCC[C@@H]2SCC[C@H]2[C@@H]1F	3
CN[C@@]1(C(C)=O)CCC[C@@H]2SCC[C@@H]2[C@H]1F	0
CN[C@@]1(C(C)=O)CCC[C@H]2SCC[C@@H]2[C@@H]1F	4
CN[C@@]1(C(C)=O)CCC[C@@H]2SCC[C@H]2[C@H]1F	3

## C9H20BNO4S (±1.1 kJ/mol)

isomer	relative enthalpy (kJ/mol)
CC(C)OB(O)[C@@]1(N)CC[C@H](S(C)(=O)=O)C1	21
CC(C)OB(O)[C@@]1(N)CC[C@@H](S(C)(=O)=O)C1	0

## C11H9N3O (±3 kJ/mol)

isomer	relative enthalpy (kJ/mol)
N#Cc1ccc(-c2cc(CN)on2)cc1	69
N#CCc1cc(-c2ccc(N)cc2)no1	52
C#Cc1nc2ccc(NC(C)=O)cc2[nH]1	0

## C12H20F2N2O2 (±1.2 kJ/mol)

isomer	relative enthalpy (kJ/mol)
COC(=O)[C@@H]1C[C@@H]2CCCN[C@H]2N[C@H](C(F)F)C1	0
COC(=O)[C@@H]1C[C@@H]2CCCN[C@H]2N[C@@H](C(F)F)C1	3
COC(=O)[C@@H]1C[C@@H]2CCCN[C@@H]2N[C@@H](C(F)F)C1	22
COC(=O)[C@@H]1C[C@H]2CCCN[C@@H]2N[C@@H](C(F)F)C1	29

## C10H10N4O4S (±3 kJ/mol)

isomer	relative enthalpy (kJ/mol)
NC(=O)c1ccc(Oc2nnns2)cc1COCO	0
CO/C=C(/[C@@H](O)c1nnco1)[C@H]1CSc2nonc21	275
C#C[C@@]1(N(C)C(=O)N(C=O)c2cc(NO)on2)CS1	367

## C6H13NO3S (±2 kJ/mol)

isomer	relative enthalpy (kJ/mol)
C[C@@H](OC1CCC1)S(N)(=O)=O	150
CS(=O)(=O)[C@@H](CC=O)CCN	94
CC(=O)N[C@@H](C)CS(C)(=O)=O	0
CS(=O)(=O)[C@@H]1C[C@@H](CN)CO1	103
COC(CC(N)=O)(OC)SC	63
CS(=O)(=O)[C@@H]1CCC[C@@H](N)O1	66
CC(=O)NCCCS(C)(=O)=O	4